Acidities, calculated (gas phase, 298.15 K, from a machine-learned potential, ±0.5 kcal/mol):

CN(CO)C(=O)CC(F)F

ion formed: atom; deprotonation enthalpy (kcal/mol)
CN(CO)C(=O)[CH-]C(F)F: C; 350.2
CN(C[O-])C(=O)CC(F)F: O; 352.3

CN(CO)C(=O)CC(N)=O

CN(CO)C(=O)[CH-]C(N)=O: C; 344.2
CN(CO)C(=O)CC([NH-])=O: N; 345.1
CN(C[O-])C(=O)CC(N)=O: O; 354.5

CN(CO)C(=O)CCN

CN(C[O-])C(=O)CCN: O; 359.2
CN(CO)C(=O)[CH-]CN: C; 363.3
CN(CO)C(=O)CC[NH-]: N; 385.9

CN(CO)C(=O)CCc1ccccc1

CN(C[O-])C(=O)CCc1ccccc1: O; 356.1
CN(CO)C(=O)[CH-]Cc1ccccc1: C; 362.3